Computed bond lengths and angles (gas phase, atoms numbered as in the SMILES, hydrogens last):

CNCc1nnno1

bond   length (Å)
C1-N2  1.458
N2-C3  1.440
C3-C4  1.501
C4:N5  1.297
N5:N6  1.380
N6:N7  1.245
N7:O8  1.432
O8:C4  1.323

angle     value (degrees)
C1-N2-C3  113.3
N2-C3-C4  114.9
C3-C4-N5  127.1
C3-C4-O8  119.8
N5-C4-O8  113.1
C4-N5-N6  104.0
N5-N6-N7  112.4
N6-N7-O8  106.8
N7-O8-C4  103.8

CCO[C@@H]1C[C@H]2C[C@@H](S(N)(=O)=O)CC[C@]21C(C)C

bond     length (Å)
C1-C2    1.509
C2-O3    1.418
O3-C4    1.402
C4-C5    1.528
C5-C6    1.545
C6-C7    1.531
C7-C8    1.521
C8-S9    1.778
S9-N10   1.650
S9=O11   1.431
S9=O12   1.430
C8-C13   1.525
C13-C14  1.526
C14-C15  1.527
C15-C16  1.544
C16-C17  1.529
C16-C18  1.528
C15-C4   1.566
C15-C6   1.569

angle      value (degrees)
C1-C2-O3   108.2
C2-O3-C4   113.3
O3-C4-C5   115.3
O3-C4-C15  121.0
C5-C4-C15  89.3
C4-C5-C6   87.8
C5-C6-C7   111.7
C5-C6-C15  88.6
C7-C6-C15  115.0
C6-C7-C8   111.6
C7-C8-S9   111.5
C7-C8-C13  109.6
S9-C8-C13  109.0
C8-S9-N10  103.1